Bond strengths (calculated, isolated molecules, 298.15 K, ±2 kJ/mol)

CSc1ccc(F)o1

{"bond": "C-S", "radicals_formed": "[CH3] + Fc1ccc([S])o1", "bond_dissociation_enthalpy_kj_per_mol": 247.2}
{"bond": "C-S", "radicals_formed": "C[S] + Fc1cc[c]o1", "bond_dissociation_enthalpy_kj_per_mol": 397.8}
{"bond": "C-F", "radicals_formed": "CSc1cc[c]o1 + [F]", "bond_dissociation_enthalpy_kj_per_mol": 544.2}
{"bond": "C-H", "radicals_formed": "[CH2]Sc1ccc(F)o1 + [H]", "bond_dissociation_enthalpy_kj_per_mol": 401.7}
{"bond": "C-H", "radicals_formed": "CSc1[c]cc(F)o1 + [H]", "bond_dissociation_enthalpy_kj_per_mol": 502.8}
{"bond": "C-H", "radicals_formed": "CSc1c[c]c(F)o1 + [H]", "bond_dissociation_enthalpy_kj_per_mol": 509.1}

CSc1ccc(N(C)C)o1

{"bond": "C-S", "radicals_formed": "[CH3] + CN(C)c1ccc([S])o1", "bond_dissociation_enthalpy_kj_per_mol": 226.0}
{"bond": "C-S", "radicals_formed": "C[S] + CN(C)c1cc[c]o1", "bond_dissociation_enthalpy_kj_per_mol": 397.5}
{"bond": "C-N", "radicals_formed": "CSc1cc[c]o1 + C[N]C", "bond_dissociation_enthalpy_kj_per_mol": 437.4}
{"bond": "C-N", "radicals_formed": "C[N]c1ccc(SC)o1 + [CH3]", "bond_dissociation_enthalpy_kj_per_mol": 253.0}
{"bond": "C-H", "radicals_formed": "[CH2]Sc1ccc(N(C)C)o1 + [H]", "bond_dissociation_enthalpy_kj_per_mol": 399.6}
{"bond": "C-H", "radicals_formed": "CSc1[c]cc(N(C)C)o1 + [H]", "bond_dissociation_enthalpy_kj_per_mol": 500.3}
{"bond": "C-H", "radicals_formed": "CSc1c[c]c(N(C)C)o1 + [H]", "bond_dissociation_enthalpy_kj_per_mol": 502.2}
{"bond": "C-H", "radicals_formed": "[CH2]N(C)c1ccc(SC)o1 + [H]", "bond_dissociation_enthalpy_kj_per_mol": 388.2}

CSc1ccc(N)o1

{"bond": "C-S", "radicals_formed": "[CH3] + Nc1ccc([S])o1", "bond_dissociation_enthalpy_kj_per_mol": 229.3}
{"bond": "C-S", "radicals_formed": "C[S] + Nc1cc[c]o1", "bond_dissociation_enthalpy_kj_per_mol": 398.6}
{"bond": "C-N", "radicals_formed": "CSc1cc[c]o1 + [NH2]", "bond_dissociation_enthalpy_kj_per_mol": 464.9}
{"bond": "C-H", "radicals_formed": "[CH2]Sc1ccc(N)o1 + [H]", "bond_dissociation_enthalpy_kj_per_mol": 400.1}
{"bond": "C-H", "radicals_formed": "CSc1[c]cc(N)o1 + [H]", "bond_dissociation_enthalpy_kj_per_mol": 500.8}
{"bond": "C-H", "radicals_formed": "CSc1c[c]c(N)o1 + [H]", "bond_dissociation_enthalpy_kj_per_mol": 503.3}
{"bond": "N-H", "radicals_formed": "CSc1ccc([NH])o1 + [H]", "bond_dissociation_enthalpy_kj_per_mol": 325.3}

CSc1ccc(NC(C)=O)o1

{"bond": "C-S", "radicals_formed": "[CH3] + CC(=O)Nc1ccc([S])o1", "bond_dissociation_enthalpy_kj_per_mol": 236.4}
{"bond": "C-S", "radicals_formed": "C[S] + CC(=O)Nc1cc[c]o1", "bond_dissociation_enthalpy_kj_per_mol": 397.8}
{"bond": "C-N", "radicals_formed": "CSc1cc[c]o1 + CC([NH])=O", "bond_dissociation_enthalpy_kj_per_mol": 490.0}
{"bond": "C-N", "radicals_formed": "CSc1ccc([NH])o1 + C[C]=O", "bond_dissociation_enthalpy_kj_per_mol": 293.7}
{"bond": "C-C", "radicals_formed": "CSc1ccc(N[C]=O)o1 + [CH3]", "bond_dissociation_enthalpy_kj_per_mol": 374.4}
{"bond": "C-H", "radicals_formed": "[CH2]Sc1ccc(NC(C)=O)o1 + [H]", "bond_dissociation_enthalpy_kj_per_mol": 400.3}
{"bond": "C-H", "radicals_formed": "CSc1[c]cc(NC(C)=O)o1 + [H]", "bond_dissociation_enthalpy_kj_per_mol": 501.7}
{"bond": "C-H", "radicals_formed": "CSc1c[c]c(NC(C)=O)o1 + [H]", "bond_dissociation_enthalpy_kj_per_mol": 508.0}
{"bond": "N-H", "radicals_formed": "CSc1ccc([N]C(C)=O)o1 + [H]", "bond_dissociation_enthalpy_kj_per_mol": 348.9}
{"bond": "C-H", "radicals_formed": "[CH2]C(=O)Nc1ccc(SC)o1 + [H]", "bond_dissociation_enthalpy_kj_per_mol": 408.4}